**Bonds broken and formed, computed (gas phase, 298.15 K, bond dissociation enthalpies in kJ/mol, from a machine-learned potential, ±2 kJ/mol)**

thiophene (c1ccsc1) + hydrogen fluoride (F) -> 2-fluorothiophene (Fc1cccs1) + hydrogen ([H][H]): ΔH 109.0 kJ/mol
  broken: C-H in thiophene (c1ccsc1) 493.2, F-H in hydrogen fluoride (F) 570.3
  formed: C-F in 2-fluorothiophene (Fc1cccs1) 519.1, H-H in hydrogen ([H][H]) 435.4

Brc1ccncn1 + hydrogen ([H][H]) -> hydrogen bromide (Br) + pyrimidine (c1cncnc1): ΔH -54.9 kJ/mol
  broken: Br-C in Brc1ccncn1 320.5, H-H in hydrogen ([H][H]) 435.4
  formed: Br-H in hydrogen bromide (Br) 364.7, C-H in pyrimidine (c1cncnc1) 446.1

C#CCc1ccnc([N+](=O)[O-])n1 + water (O) -> C#CCc1ccnc(O)n1 + O=[NH+][O-]: ΔH -23.6 kJ/mol
  broken: C-N in C#CCc1ccnc([N+](=O)[O-])n1 268.5, O-H in water (O) 496.4
  formed: C-O in C#CCc1ccnc(O)n1 494.0, N-H in O=[NH+][O-] 294.5

C#Cc1ccnc(-c2ccco2)n1 + hydrogen chloride (Cl) -> C#Cc1cc(Cl)nc(-c2ccco2)n1 + hydrogen ([H][H]): ΔH 56.9 kJ/mol
  broken: C-H in C#Cc1ccnc(-c2ccco2)n1 447.2, Cl-H in hydrogen chloride (Cl) 431.1
  formed: C-Cl in C#Cc1cc(Cl)nc(-c2ccco2)n1 386.0, H-H in hydrogen ([H][H]) 435.4

C#Cc1ccnc(Br)n1 + hydrogen fluoride (F) -> Fc1ccnc(Br)n1 + acetylene (C#C): ΔH 40.2 kJ/mol
  broken: C-C in C#Cc1ccnc(Br)n1 554.7, F-H in hydrogen fluoride (F) 570.3
  formed: C-F in Fc1ccnc(Br)n1 527.6, C-H in acetylene (C#C) 557.2